# Calculated reaction enthalpies from bond strengths (gas phase, 298.15 K, bond dissociation enthalpies in kJ/mol, ±1.9 kJ/mol)

OCc1conn1 + [H][H] (hydrogen) → O (water) + Cc1conn1
Broken: O-C in OCc1conn1 346.8, H-H in [H][H] (hydrogen) 435.4
Formed: O-H in O (water) 496.4, C-H in Cc1conn1 386.2
ΔH = 782.2 - 882.6 = -100.4 kJ/mol

OCc1ncno1 + CCl (chloromethane) → COCc1ncno1 + Cl (hydrogen chloride)
Broken: O-H in OCc1ncno1 452.8, C-Cl in CCl (chloromethane) 349.7
Formed: O-C in COCc1ncno1 356.9, H-Cl in Cl (hydrogen chloride) 431.1
ΔH = 802.5 - 788.0 = 14.5 kJ/mol

OCc1nncs1 + S (hydrogen sulfide) → OCS + c1nncs1
Broken: C-C in OCc1nncs1 429.1, S-H in S (hydrogen sulfide) 380.5
Formed: C-S in OCS 304.6, C-H in c1nncs1 477.9
ΔH = 809.6 - 782.5 = 27.1 kJ/mol